**Calculated enthalpies of homolysis (isolated molecules, 298.15 K, ±0.02 eV)**

NCCc1ccc([N+](=O)[O-])cc1:

bond	radicals formed	enthalpy of homolysis (eV)
C-N	amino radical ([NH2]) + [CH2]Cc1ccc([N+](=O)[O-])cc1	3.764
C-C	[CH2]N + [CH2]c1ccc([N+](=O)[O-])cc1	3.060
C-C	[CH2]CN + O=[N+]([O-])c1cc[c]cc1	4.551
N-H	[NH]CCc1ccc([N+](=O)[O-])cc1 + hydrogen atom ([H])	4.347
C-H	N[CH]Cc1ccc([N+](=O)[O-])cc1 + hydrogen atom ([H])	3.990
C-H	NC[CH]c1ccc([N+](=O)[O-])cc1 + hydrogen atom ([H])	3.839
C-H	NCCc1[c]cc([N+](=O)[O-])cc1 + hydrogen atom ([H])	4.910
C-H	NCCc1c[c]c([N+](=O)[O-])cc1 + hydrogen atom ([H])	5.002
C-N	NCCc1cc[c]cc1 + O=[N+][O-]	3.221

C=CCC(C#N)CCC:

bond	radicals formed	enthalpy of homolysis (eV)
C-C	vinyl radical ([CH]=C) + [CH2]C(C#N)CCC	4.414
C-C	allyl radical ([CH2]C=C) + CCC[CH]C#N	2.926
C-C	C=CC[CH]CCC + [C]#N	5.226
C-C	C=CC[CH]C#N + [CH2]CC	3.583
C-C	[CH2]C(C#N)CC=C + ethyl radical ([CH2]C)	3.932
C-C	[CH2]CC(C#N)CC=C + methyl radical ([CH3])	3.902
C-H	[CH]=CCC(C#N)CCC + hydrogen atom ([H])	4.839
C-H	C=[C]CC(C#N)CCC + hydrogen atom ([H])	4.697
C-H	C=C[CH]C(C#N)CCC + hydrogen atom ([H])	3.778
C-H	C=CC[C](C#N)CCC + hydrogen atom ([H])	3.926
C-H	C=CCC(C#N)[CH]CC + hydrogen atom ([H])	4.352
C-H	C=CCC(C#N)C[CH]C + hydrogen atom ([H])	4.289
C-H	[CH2]CCC(C#N)CC=C + hydrogen atom ([H])	4.401